# Computed bonds broken and formed (gas phase, 298.15 K, bond dissociation enthalpies in kJ/mol, ±3 kJ/mol)

CC(=O)Oc1ccccc1C(C)(C)C + F -> CF + CC(=O)Oc1ccccc1C(C)C; broken C-C in CC(=O)Oc1ccccc1C(C)(C)C 320, F-H in F 570; formed C-F in CF 461, C-H in CC(=O)Oc1ccccc1C(C)C 374; ΔH 890 - 835 = 55 kJ/mol